Calculated conformers (gas phase, atoms numbered as in the SMILES, hydrogens last, from a machine-learned potential, ±0.004 eV)

**C#CCCC(=O)/C=C(/O)[S@@](C)=O**

| conformer | shape | ΔE (eV) |
| --- | --- | --- |
| 1 | C2-C3-C4-C5 180°; C3-C4-C5-O6 0°; C4-C5-C7-C8 171°; C7-C8-O9-H19 175°; C7-C8-S10-C11 81°; hydrogen bond O9-H···O12 1.69 Å | 0.000 |
| 2 | C2-C3-C4-C5 -69°; C3-C4-C5-O6 -25°; C4-C5-C7-C8 173°; C7-C8-O9-H19 176°; C7-C8-S10-C11 80°; hydrogen bond O9-H···O12 1.68 Å | 0.010 |

**C#CCCC(=O)/C=C(\O)[S@@](C)=O**

| conformer | shape | ΔE (eV) |
| --- | --- | --- |
| 1 | C2-C3-C4-C5 -180°; C3-C4-C5-O6 -2°; C4-C5-C7-C8 180°; C7-C8-O9-H19 0°; C7-C8-S10-C11 -119°; hydrogen bond O9-H···O6 1.67 Å | 0.000 |
| 2 | C2-C3-C4-C5 70°; C3-C4-C5-O6 21°; C4-C5-C7-C8 -178°; C7-C8-O9-H19 0°; C7-C8-S10-C11 -118°; hydrogen bond O9-H···O6 1.66 Å | 0.025 |
| 3 | C2-C3-C4-C5 -65°; C3-C4-C5-O6 -73°; C4-C5-C7-C8 -177°; C7-C8-O9-H19 0°; C7-C8-S10-C11 -116°; hydrogen bond O9-H···O6 1.64 Å | 0.038 |
| 4 | C2-C3-C4-C5 65°; C3-C4-C5-O6 80°; C4-C5-C7-C8 178°; C7-C8-O9-H19 -1°; C7-C8-S10-C11 -118°; hydrogen bond O9-H···O6 1.65 Å | 0.044 |
| 5 | C2-C3-C4-C5 180°; C3-C4-C5-O6 80°; C4-C5-C7-C8 177°; C7-C8-O9-H19 0°; C7-C8-S10-C11 -119°; hydrogen bond O9-H···O6 1.64 Å | 0.054 |

**N[C@@H](CCCl)CC(=O)O**

| conformer | shape | ΔE (eV) |
| --- | --- | --- |
| 1 | H10-N1-C2-C3 166°; N1-C2-C3-C4 -63°; C2-C3-C4-Cl5 -67°; N1-C2-C6-C7 -61°; C2-C6-C7-O8 12°; hydrogen bond N1-H···O8 2.29 Å | 0.000 |
| 2 | H10-N1-C2-C3 55°; N1-C2-C3-C4 59°; C2-C3-C4-Cl5 -176°; N1-C2-C6-C7 68°; C2-C6-C7-O8 -4° | 0.024 |
| 3 | H10-N1-C2-C3 68°; N1-C2-C3-C4 -176°; C2-C3-C4-Cl5 60°; N1-C2-C6-C7 62°; C2-C6-C7-O8 144°; hydrogen bond O9-H···N1 1.78 Å | 0.038 |
| 4 | H10-N1-C2-C3 45°; N1-C2-C3-C4 176°; C2-C3-C4-Cl5 172°; N1-C2-C6-C7 -68°; C2-C6-C7-O8 -134°; hydrogen bond O9-H···N1 1.83 Å | 0.042 |
| 5 | H10-N1-C2-C3 -51°; N1-C2-C3-C4 -172°; C2-C3-C4-Cl5 174°; N1-C2-C6-C7 64°; C2-C6-C7-O8 142°; hydrogen bond O9-H···N1 1.79 Å | 0.063 |

**O=C(O)CN(O)C(=O)O**

| conformer | shape | ΔE (eV) |
| --- | --- | --- |
| 1 | O1-C2-O3-H10 1°; O1-C2-C4-N5 9°; C2-C4-N5-O6 -67°; C4-N5-O6-H13 83°; C4-N5-C7-O8 -29°; hydrogen bond O6-H···O1 2.15 Å; hydrogen bond O9-H···O6 1.93 Å | 0.000 |
| 2 | O1-C2-O3-H10 1°; O1-C2-C4-N5 16°; C2-C4-N5-O6 72°; C4-N5-O6-H13 -138°; C4-N5-C7-O8 146°; hydrogen bond O6-H···O8 1.98 Å | 0.028 |
| 3 | O1-C2-O3-H10 1°; O1-C2-C4-N5 -155°; C2-C4-N5-O6 64°; C4-N5-O6-H13 -144°; C4-N5-C7-O8 147°; hydrogen bond O6-H···O8 1.97 Å | 0.071 |
| 4 | O1-C2-O3-H10 1°; O1-C2-C4-N5 8°; C2-C4-N5-O6 65°; C4-N5-O6-H13 111°; C4-N5-C7-O8 -39°; hydrogen bond O9-H···O6 1.93 Å | 0.096 |
| 5 | O1-C2-O3-H10 -2°; O1-C2-C4-N5 173°; C2-C4-N5-O6 68°; C4-N5-O6-H13 -64°; C4-N5-C7-O8 -22°; hydrogen bond O9-H···O6 2.00 Å | 0.112 |

**CCNC(=O)[C@@H](C#N)CO**

| conformer | shape | ΔE (eV) |
| --- | --- | --- |
| 1 | C1-C2-N3-C4 83°; C2-N3-C4-O5 2°; N3-C4-C6-C7 14°; C4-C6-C9-O10 68°; C6-C9-O10-H20 -54°; hydrogen bond O10-H···O5 1.96 Å | 0.000 |
| 2 | C1-C2-N3-C4 83°; C2-N3-C4-O5 4°; N3-C4-C6-C7 30°; C4-C6-C9-O10 -56°; C6-C9-O10-H20 73°; hydrogen bond O10-H···O5 2.28 Å | 0.063 |
| 3 | C1-C2-N3-C4 -83°; C2-N3-C4-O5 0°; N3-C4-C6-C7 25°; C4-C6-C9-O10 -54°; C6-C9-O10-H20 74° | 0.069 |
| 4 | C1-C2-N3-C4 -144°; C2-N3-C4-O5 2°; N3-C4-C6-C7 28°; C4-C6-C9-O10 -55°; C6-C9-O10-H20 73° | 0.084 |
| 5 | C1-C2-N3-C4 157°; C2-N3-C4-O5 -2°; N3-C4-C6-C7 -86°; C4-C6-C9-O10 -69°; C6-C9-O10-H20 -70°; hydrogen bond N3-H···O10 2.04 Å | 0.145 |

**C[C@@H](Nc1nnc(OC[N+](=O)[O-])nc1NCCO)c1cncnc1**

| conformer | shape | ΔE (eV) |
| --- | --- | --- |
| 1 | C1-C2-N3-C4 -165°; C2-N3-C4-N5 1°; N6-C7-O8-C9 -6°; C7-O8-C9-N10 -75°; O8-C9-N10-O11 179° | 0.000 |
| 2 | C1-C2-N3-C4 -170°; C2-N3-C4-N5 79°; N6-C7-O8-C9 -176°; C7-O8-C9-N10 -70°; O8-C9-N10-O11 165° | 0.048 |
| 3 | C1-C2-N3-C4 24°; C2-N3-C4-N5 -110°; N6-C7-O8-C9 -174°; C7-O8-C9-N10 -70°; O8-C9-N10-O11 164° | 0.072 |
| 4 | C1-C2-N3-C4 -73°; C2-N3-C4-N5 -6°; N6-C7-O8-C9 -1°; C7-O8-C9-N10 -172°; O8-C9-N10-O11 -169° | 0.091 |
| 5 | C1-C2-N3-C4 -72°; C2-N3-C4-N5 -5°; N6-C7-O8-C9 -4°; C7-O8-C9-N10 -75°; O8-C9-N10-O11 178° | 0.108 |